A distorted molecule: calculated positions (Å) and forces (eV/Å, ±0.009); atoms in the order of the SMILES, hydrogens last

**CC/C=C/c1ccc(C)cc1**

Energy above the relaxed shape: 1.096 eV

Positions:
C1 3.374 -2.749 -0.989
C2 2.012 -2.532 -1.643
C3 1.095 -1.732 -0.773
C4 0.570 -0.552 -1.119
C5 -0.344 0.446 -0.351
C6 -0.562 1.604 -0.705
C7 -1.370 2.447 0.047
C8 -1.968 2.004 1.225
C9 -2.860 2.909 2.025
C10 -1.729 0.687 1.622
C11 -0.922 -0.158 0.874
H12 4.025 -3.347 -1.625
H13 3.865 -1.796 -0.797
H14 3.268 -3.267 -0.035
H15 1.559 -3.505 -1.851
H16 2.132 -2.027 -2.602
H17 0.880 -2.149 0.207
H18 0.825 -0.145 -2.094
H19 -0.103 1.972 -1.614
H20 -1.535 3.464 -0.285
H21 -2.969 2.549 3.046
H22 -2.462 3.922 2.060
H23 -3.856 2.963 1.584
H24 -2.185 0.320 2.532
H25 -0.770 -1.174 1.208

Forces:
C1 0.002 -0.002 0.030
C2 -0.021 -0.001 -0.064
C3 -0.355 0.327 0.326
C4 -0.742 1.859 -0.068
C5 2.662 -13.645 4.186
C6 -1.233 8.572 -3.190
C7 -0.884 0.684 0.947
C8 0.222 0.740 -0.747
C9 -0.021 0.021 -0.013
C10 0.350 -1.049 0.049
C11 -0.252 2.400 -0.998
H12 -0.004 -0.004 -0.004
H13 0.002 0.004 -0.002
H14 0.003 0.009 -0.009
H15 -0.004 0.008 0.009
H16 0.001 0.006 -0.005
H17 0.017 -0.026 0.011
H18 0.154 -0.155 -0.169
H19 -0.035 0.195 -0.060
H20 -0.023 0.014 0.034
H21 0.006 0.001 0.014
H22 -0.006 -0.009 0.004
H23 -0.005 -0.014 0.015
H24 -0.045 0.010 0.054
H25 0.211 0.058 -0.350